# Geometry, calculated (gas phase, Å, at the energy minimum)

## C[C@@H](c1ccc(C(F)(F)F)cc1)[C@H]1CCSC[C@@H](C(F)F)CC1, C17H21F5S

Rotational constants (GHz): 0.388, 0.101, 0.087

44
C17H21F5S
C 0.040 0.971 -0.527
H 2.980 -2.503 2.109
C -2.468 0.619 -0.859
H 1.143 3.396 0.540
C -1.044 -1.239 0.096
H -3.134 -1.835 -0.037
C -0.226 3.819 2.075
H -0.708 4.957 -0.211
H 0.091 1.699 -1.335
H -1.273 3.723 2.361
C -0.736 3.878 -0.359
F 0.532 3.252 3.054
F 0.086 5.145 2.064
S -2.496 3.456 -0.424
H -1.168 1.533 1.180
C -2.146 -2.255 -0.213
C 0.787 -2.546 -1.065
H -0.309 3.690 -1.342
C 2.366 -2.515 1.221
H 0.181 -2.564 -1.961
H 1.000 0.454 -0.541
C -0.149 1.685 0.817
F 4.877 -3.585 1.132
C 1.113 -1.908 1.222
H -2.037 -3.136 0.417
H -3.145 -0.052 -1.392
F 4.888 -3.419 -1.016
C 2.032 -3.153 -1.078
C 0.086 3.190 0.738
H 0.513 1.261 1.571
H 0.759 -1.422 2.122
H 2.393 -3.639 -1.974
F 4.027 -5.149 -0.078
C 4.156 -3.818 0.033
C -2.582 2.001 -1.512
C -1.073 -0.025 -0.856
C 2.823 -3.135 0.068
H -2.098 -2.579 -1.254
C 0.309 -1.911 0.086
H -1.868 2.134 -2.326
H -0.880 -0.399 -1.869
H -2.855 0.686 0.161
H -1.210 -0.862 1.110
H -3.575 2.101 -1.951

## C[C@@H](c1ccc(C(N)=O)cc1)[C@@]1(CN)CCCN1, C14H21N3O

Rotational constants (GHz): 0.969, 0.204, 0.194

39
C14H21N3O
C 0.989 -1.129 0.773
N 2.251 -1.772 1.179
H 2.572 -3.724 1.931
C -0.904 0.448 -1.337
C 0.150 0.907 -0.543
C 2.121 -3.230 1.072
C 0.626 -3.506 0.933
C 0.245 -0.590 2.004
H -4.688 3.865 -2.682
C -1.011 3.031 -0.329
C -3.204 3.483 -1.375
H -0.914 -2.083 0.258
N -4.001 3.173 -2.442
C 0.155 -2.271 0.166
H -1.071 4.036 0.062
H -0.883 -0.559 -1.732
C 2.054 -0.455 -1.456
H 0.154 -3.552 1.915
C 1.332 0.031 -0.201
H -3.640 2.605 -3.185
O -3.432 4.439 -0.659
H -0.049 -1.442 2.617
H 0.409 -4.437 0.412
H 2.479 -1.469 2.117
H 0.386 -2.398 -0.892
H -2.806 0.862 -2.214
H 2.645 -3.581 0.179
C 0.078 2.214 -0.056
H 1.200 1.177 2.411
H 2.866 -1.123 -1.174
H 0.895 2.602 0.540
C -1.993 1.261 -1.623
H 1.385 -0.980 -2.136
H 2.044 0.651 0.351
H 0.707 0.391 3.737
H 2.470 0.393 -2.000
H -0.672 -0.087 1.678
C -2.056 2.561 -1.120
N 1.113 0.257 2.821

## C[C@@H](c1ccc(/C=C/c2c[nH]nn2)c(C(C)(C)C)c1)c1nnno1, C17H20N6O

Rotational constants (GHz): 0.389, 0.110, 0.094

44
C17H20N6O
H 0.925 4.028 -1.179
C -2.276 0.149 0.407
H -3.899 1.447 -0.035
H 2.467 3.296 0.514
H -0.429 3.047 -1.734
N 4.709 -1.591 0.297
N -5.187 -1.543 0.166
O -4.558 -0.458 -1.623
C 1.877 1.610 -1.571
H -3.682 1.339 2.438
C 4.263 -3.628 -0.460
N -5.331 -1.589 -2.009
C -1.351 1.121 0.042
C -0.462 -1.376 0.724
C 0.206 3.267 -0.876
H -4.133 -0.371 2.416
C 1.889 -0.822 0.311
C -4.256 0.583 1.907
H 2.439 1.680 1.206
H 2.652 -0.124 0.618
N 5.587 -3.437 -0.275
H -0.409 3.696 -0.085
H 3.849 -4.550 -0.821
C 0.477 -0.408 0.341
H 2.499 2.457 -1.867
H -2.517 -1.889 1.059
C 1.813 2.472 0.805
H 1.161 2.821 1.606
H -1.734 2.094 -0.230
N 5.848 -2.204 0.181
H 2.536 0.783 -1.328
N -5.666 -2.176 -0.962
H -5.311 0.851 1.936
C -4.530 -0.525 -0.300
C 3.698 -2.431 -0.087
H 6.349 -4.072 -0.433
C 2.299 -2.038 -0.080
C -3.753 0.490 0.468
C 0.028 0.891 0.003
C -1.821 -1.116 0.758
H 1.587 -2.771 -0.439
H -0.102 -2.350 1.024
C 0.974 2.029 -0.403
H 1.272 1.318 -2.430

## C[C@@](c1ccc(CO)cc1)([C@H]1CCCc2coc(N)c21)C(F)(F)F, C18H20F3NO2

Rotational constants (GHz): 0.482, 0.148, 0.130

44
C18H20F3NO2
H 1.438 0.640 3.186
H -0.580 1.951 1.771
H 1.615 -0.185 0.723
H -1.300 -0.338 5.548
H 1.209 -1.834 0.370
C 0.167 0.456 -1.283
C 1.030 -0.330 3.485
H 1.800 -1.019 -5.560
C -0.068 1.888 0.814
H 2.527 1.868 -3.287
C -1.361 -0.395 4.478
C 2.302 -0.236 -4.986
C -0.590 0.683 0.028
H 1.008 -2.349 2.764
H 0.999 1.791 0.999
C 1.549 0.010 -3.705
H 3.312 -0.584 -4.768
C 1.799 1.146 -2.941
H 1.415 -0.556 4.478
F -2.751 1.492 0.675
C 0.991 -1.016 1.056
H -4.450 -0.934 2.481
C -2.035 1.022 -0.354
H 1.605 1.297 -5.949
C -1.179 -0.526 2.244
H -3.692 -0.734 1.018
H 2.529 -1.521 2.456
C -0.513 -0.620 0.903
F -2.087 1.959 -1.306
F -2.713 -0.045 -0.825
C -0.459 -0.325 3.477
H -1.015 -1.409 0.341
C 1.446 -1.395 2.465
H 1.332 2.263 -1.191
C -0.082 -0.680 -2.057
C 1.115 1.366 -1.751
C -2.473 -0.732 2.618
H 0.376 -1.781 -3.835
C 0.596 -0.896 -3.250
O -2.615 -0.628 3.959
O 2.475 0.938 -5.764
N -3.617 -1.118 1.944
H -0.821 -1.402 -1.741
H -0.235 2.817 0.272

## C[C@@H](c1ccc(CSc2nn[nH]n2)nc1)[C@@H]1CC[C@@H]2CCN[C@@H]21, C16H22N6S

Rotational constants (GHz): 0.463, 0.107, 0.097

45
C16H22N6S
H 5.189 1.823 -1.392
H 1.916 -0.031 1.375
C 4.749 0.832 -1.213
H 1.636 -0.534 -3.365
C 1.111 0.665 1.132
H 4.519 0.569 -3.375
H 1.240 1.735 3.018
H -3.529 -2.704 3.414
N -5.928 -1.983 -1.744
H 5.545 0.152 -0.911
C -2.589 -0.035 1.677
C 3.991 0.368 -2.444
N -5.894 -0.940 -0.945
C 1.006 -0.280 -1.270
C 1.421 0.251 -2.640
N -5.299 -1.149 0.225
C -2.500 -1.344 2.144
C -4.951 -2.425 0.097
C -0.223 -1.311 1.969
H 3.818 -0.707 -2.372
N -1.332 -1.974 2.295
N -5.326 -2.948 -1.101
H 0.614 0.863 -3.047
H 2.273 2.400 1.751
H 0.538 2.681 1.707
H 3.970 1.327 0.635
H 2.678 2.006 -2.981
H -0.008 -0.678 -1.250
C -1.422 0.638 1.346
C -3.723 -2.132 2.509
H -6.290 -0.054 -1.204
H 0.708 -1.851 2.102
C 2.653 1.121 -2.347
H -4.593 -1.498 2.659
C -0.194 -0.003 1.486
H 1.686 -1.071 -0.943
H -3.557 0.432 1.569
C 1.193 0.941 -0.369
S -4.138 -3.403 1.279
C 1.304 1.943 1.951
H 2.574 2.606 -0.720
N 3.685 0.857 -0.214
C 2.537 1.519 -0.846
H 0.415 1.672 -0.629
H -1.471 1.656 0.980